Bond dissociation enthalpies, computed (isolated molecules, 298.15 K, from a machine-learned potential, ±0.5 kcal/mol)

NCCCCC(N)=O

bond	radicals formed	bond dissociation enthalpy (kcal/mol)
C-C	[CH2]N + [CH2]CCC(N)=O	83.1
C-N	[NH2] + [CH2]CCCC(N)=O	86.5
C-C	[CH2]CCN + [CH2]C(N)=O	87.2
C-C	[CH2]CCCN + N[C]=O	88.6
C-C	[CH2]CN + [CH2]CC(N)=O	90.5
C-H	N[CH]CCCC(N)=O + [H]	90.8
C-H	NCCC[CH]C(N)=O + [H]	92.9
C-H	NCC[CH]CC(N)=O + [H]	96.8
C-H	NC[CH]CCC(N)=O + [H]	98.1
C-N	NCCCC[C]=O + [NH2]	99.3
N-H	[NH]CCCCC(N)=O + [H]	100.2
N-H	[NH]C(=O)CCCCN + [H]	113.0

NCCCCC1CC1

bond	radicals formed	bond dissociation enthalpy (kcal/mol)
C-C	[CH2]N + [CH2]CCC1CC1	81.7
C-N	[NH2] + [CH2]CCCC1CC1	85.3
C-C	[CH2]CCN + [CH2]C1CC1	86.1
C-C	[CH2]CN + [CH2]CC1CC1	89.1
C-H	N[CH]CCCC1CC1 + [H]	92.2
C-H	NCCC[CH]C1CC1 + [H]	96.9
C-C	[CH2]CCCN + [CH]1CC1	98.3
C-H	NCC[CH]CC1CC1 + [H]	99.1
C-H	NC[CH]CCC1CC1 + [H]	99.1
N-H	[NH]CCCCC1CC1 + [H]	99.3
C-H	NCCCC[C]1CC1 + [H]	106.2
C-H	NCCCCC1[CH]C1 + [H]	108.7